Tautomers (computed, isolated molecules, 298.15 K, machine-learned potential, ±0.5 kcal/mol)

{"tautomer_a": "CC1CC(=O)N(CN)C1", "tautomer_b": "CC1C=C(O)N(CN)C1", "delta_h_a_to_b_kcal_per_mol": 25.4, "delta_g_a_to_b_kcal_per_mol": 26.4}
{"tautomer_a": "CC1CC(=O)N(Cc2ccccc2)C1", "tautomer_b": "CC1C=C(O)N(Cc2ccccc2)C1", "delta_h_a_to_b_kcal_per_mol": 28.6, "delta_g_a_to_b_kcal_per_mol": 28.6}
{"tautomer_a": "CC1CC(=O)N(O)C1", "tautomer_b": "CC1C=C(O)N(O)C1", "delta_h_a_to_b_kcal_per_mol": 22.0, "delta_g_a_to_b_kcal_per_mol": 22.1}
{"tautomer_a": "CC1CC(=O)N([N+](=O)[O-])C1", "tautomer_b": "CC1C=C(O)N([N+](=O)[O-])C1", "delta_h_a_to_b_kcal_per_mol": 14.8, "delta_g_a_to_b_kcal_per_mol": 15.3}
{"tautomer_a": "CC1CNC(=O)C1", "tautomer_b": "CC1CN=C(O)C1", "delta_h_a_to_b_kcal_per_mol": 11.6, "delta_g_a_to_b_kcal_per_mol": 11.8}
{"tautomer_a": "CC1CNC(=O)C1", "tautomer_b": "CC1C=C(O)NC1", "delta_h_a_to_b_kcal_per_mol": 26.8, "delta_g_a_to_b_kcal_per_mol": 26.8}
{"tautomer_a": "CCC1CC(=O)N(C#N)C1", "tautomer_b": "CCC1C=C(O)N(C#N)C1", "delta_h_a_to_b_kcal_per_mol": 23.5, "delta_g_a_to_b_kcal_per_mol": 23.4}
{"tautomer_a": "CCC1CC(=O)N(C(C)(C)C)C1", "tautomer_b": "CCC1C=C(O)N(C(C)(C)C)C1", "delta_h_a_to_b_kcal_per_mol": 28.8, "delta_g_a_to_b_kcal_per_mol": 28.9}
{"tautomer_a": "CCC1CC(=O)N(C(F)(F)F)C1", "tautomer_b": "CCC1C=C(O)N(C(F)(F)F)C1", "delta_h_a_to_b_kcal_per_mol": 23.1, "delta_g_a_to_b_kcal_per_mol": 23.2}